Geometry, calculated (gas phase, Å, at the energy minimum)

31
C15H15N
C -0.767 0.773 -1.248
H -1.265 0.808 -0.288
H -1.266 -1.154 -3.132
C 1.582 0.039 0.387
H -0.295 2.941 -1.062
C -0.190 2.086 -1.712
C 0.436 1.352 2.209
H 2.538 -0.352 0.742
C -0.024 -0.489 -1.510
H -1.316 1.139 -3.366
H 0.036 -1.926 1.487
C -0.964 -0.880 3.071
C -1.143 0.337 3.720
H 1.771 1.046 0.010
C -1.424 1.527 -2.364
H 0.976 2.227 1.869
C -0.438 1.455 3.286
H -1.509 -1.754 3.400
C 1.093 -0.836 -0.735
H 0.026 -3.235 -3.495
C -0.089 -0.978 1.995
H -2.369 2.007 -2.162
H 2.614 -2.316 -0.449
H -0.572 2.406 3.782
C 1.744 -2.030 -1.030
C 0.620 0.138 1.551
N 1.384 -2.880 -1.995
H 0.728 2.046 -2.281
C -0.406 -1.370 -2.514
H -1.827 0.414 4.552
C 0.317 -2.540 -2.718

Structure: c1ccc(Cc2cnccc2C2CC2)cc1